Isomers, computed (isolated molecules, 298.15 K)

**C6H6N4O2S2 (±0.01 eV)**

isomer: relative enthalpy (eV)
- O=[N+]([O-])[C@]12CCN[C@@H]1c1nsnc1S2: 0.528
- O=[N+]([O-])[C@]12CCN[C@H]1c1nsnc1S2: 0.000

**C9H12O3 (±0.01 eV)**

- CC(=O)O/C=C/[C@H]1C[C@H]1C(C)=O: 0.016
- CC(=O)O/C=C\[C@H]1C[C@@H]1C(C)=O: 0.016
- CC(=O)O/C=C/[C@H]1C[C@@H]1C(C)=O: 0.005
- CC(=O)O/C=C\[C@H]1C[C@H]1C(C)=O: 0.000

**C11H15N7O4S (±0.04 eV)**

- C[C@H]([C@H]1CCCN1)N(/C=N\O)S(=O)(=O)c1cc2nonc2nn1: 4.501
- C#Cc1nnn([C@](OC)(OCc2ncsn2)[C@@H](O)NCCO)n1: 2.310
- COC(=O)NCCCOc1cnnc(CN)c1Oc1nnsn1: 0.388
- O=C(Nc1nnc[nH]1)[C@H]1CCC[C@@H](S(=O)(=O)Cc2nnno2)C1: 0.000

**C11H19NO (±0.02 eV)**

- C=C[C@H]1C[C@H](CC)CC[C@@H]1/C=N/O: 2.747
- O[C@H](C1CC1)[C@]12CCC[C@H]1CNC2: 1.808
- CC(C)(C)c1cc(C(C)(C)C)on1: 1.606
- CC(C)c1cc(CN)oc1C(C)C: 1.149
- CC(C)(C)c1coc(C(C)(C)C)n1: 0.563
- NC(=O)[C@H]1CC[C@@H]2CCCCC[C@@H]21: 0.000